# Conformers, calculated (gas phase, atoms numbered as in the SMILES, hydrogens last, ±0.4 kJ/mol)

## N[C@H]1CCc2nnc(/C=N\O)cc2C1

conformer	shape	relative energy (kJ/mol)
1	H15-N1-C2-C3 179°; N7-C8-C9-N10 0°; C9-N10-O11-H23 0°; hydrogen bond O11-H···N7 1.74 Å	0.0
2	H15-N1-C2-C3 58°; N7-C8-C9-N10 0°; C9-N10-O11-H23 0°; hydrogen bond O11-H···N7 1.74 Å	0.5
3	H15-N1-C2-C3 -179°; N7-C8-C9-N10 -179°; C9-N10-O11-H23 180°	3.0
4	H15-N1-C2-C3 -63°; N7-C8-C9-N10 0°; C9-N10-O11-H23 0°; hydrogen bond O11-H···N7 1.74 Å	4.3
5	H15-N1-C2-C3 -61°; N7-C8-C9-N10 -178°; C9-N10-O11-H23 179°	5.6

## c1snnc1CC[C@H]1CCCN1

conformer	shape	relative energy (kJ/mol)
1	N4-C5-C6-C7 -77°; C5-C6-C7-C8 -58°; C6-C7-C8-C9 -176°	0.0
2	N4-C5-C6-C7 -58°; C5-C6-C7-C8 -59°; C6-C7-C8-C9 -175°	3.7
3	N4-C5-C6-C7 61°; C5-C6-C7-C8 58°; C6-C7-C8-C9 62°	4.1
4	N4-C5-C6-C7 65°; C5-C6-C7-C8 -178°; C6-C7-C8-C9 177°	4.9
5	N4-C5-C6-C7 72°; C5-C6-C7-C8 -180°; C6-C7-C8-C9 -178°	5.6

## COCc1ncno1

conformer	shape	relative energy (kJ/mol)
1	C1-O2-C3-C4 65°; O2-C3-C4-N5 -122°	0.0
2	C1-O2-C3-C4 -74°; O2-C3-C4-N5 -91°	2.4
3	C1-O2-C3-C4 -180°; O2-C3-C4-N5 -110°	3.0